A relaxed molecule: computed positions (Å); atoms in the order of the SMILES, hydrogens last

CC/C=C\OCO

{"atoms": ["C", "C", "C", "C", "O", "C", "O", "H", "H", "H", "H", "H", "H", "H", "H", "H", "H"],
 "positions": [[-0.205, 2.572, -0.712], [-1.022, 1.408, -0.155], [-0.303, 0.698, 0.949], [0.091, -0.572, 0.915], [-0.171, -1.383, -0.16], [0.379, -2.671, -0.053], [1.774, -2.67, -0.125], [0.732, 2.212, -1.136], [0.038, 3.288, 0.072], [-0.752, 3.098, -1.493], [-1.975, 1.789, 0.222], [-1.256, 0.701, -0.948], [-0.057, 1.255, 1.844], [0.639, -1.037, 1.724], [-0.072, -3.239, -0.864], [0.134, -3.117, 0.91], [2.026, -2.333, -0.988]]}